**Geometry, computed (isolated molecules, Å, at the energy minimum)**

31
C12H13F3O2S
F 2.216 0.094 4.632
F 1.280 -1.833 4.864
H -1.955 0.461 -2.227
H -2.864 3.673 -0.612
C -0.058 -1.755 0.961
C 0.481 -1.884 2.235
C 1.233 0.237 0.598
C 0.201 -0.418 -3.711
C 1.397 -0.943 2.687
H 0.192 -2.708 2.870
O -0.855 -0.937 -3.990
H -0.689 -1.566 -1.524
H 1.519 1.075 -0.023
C -0.323 -0.576 -1.241
C -1.573 0.319 -1.216
H 2.482 0.850 2.229
H -2.958 2.604 -2.038
C 0.676 -0.146 -2.314
C 1.775 0.117 1.870
H -3.660 2.085 -0.467
C 0.308 -0.699 0.128
C -2.862 2.642 -0.955
F 3.228 -1.681 3.965
H 1.623 -0.679 -2.189
C 2.026 -1.090 4.040
S -1.275 1.949 -0.490
H -2.350 -0.137 -0.598
H 0.908 0.920 -2.249
H -0.769 -2.490 0.606
H 0.898 -0.112 -4.511
O -0.253 2.629 -1.333
SMILES: C[S@](=O)C[C@@H](CC=O)c1ccc(C(F)(F)F)cc1

22
C6H12O3S
H 0.326 -0.608 -3.383
O -1.608 2.203 0.438
H -1.078 2.109 1.246
H 3.006 -0.614 1.450
H 2.894 0.475 2.858
O 0.860 -2.211 -2.302
C -0.594 0.283 -0.719
H -1.844 -0.537 -2.276
C -1.019 -0.873 -1.645
C 0.396 -0.266 0.310
H -2.257 0.242 0.653
H -0.102 1.057 -1.319
C -1.837 0.926 -0.095
O 0.290 1.502 2.290
H 1.716 -0.853 2.680
H -0.115 -0.901 1.038
C 0.132 -1.272 -2.521
S 1.256 0.999 1.266
H -2.584 1.054 -0.879
H -1.343 -1.734 -1.060
C 2.331 -0.128 2.150
H 1.176 -0.854 -0.179
SMILES: C[S@](=O)C[C@H](CO)CC=O

18
C5H9FO2S
O 3.338 1.393 0.169
O -0.344 -1.643 1.299
F 0.611 1.940 -1.336
H -2.431 -1.991 -1.559
H 1.512 0.180 -1.030
H 0.386 1.939 1.175
C 1.047 1.140 0.832
C 0.705 0.766 -0.589
H -2.857 -1.392 0.082
H -2.374 -3.092 -0.158
H 2.725 2.040 1.965
H -0.900 0.019 -1.787
C 2.481 1.567 0.999
C -2.228 -2.069 -0.493
C -0.624 0.048 -0.733
H -1.409 0.539 -0.155
H 0.871 0.285 1.494
S -0.508 -1.668 -0.176
SMILES: C[S@](=O)C[C@@H](F)CC=O

18
C6H9NOS
C -0.926 -2.445 0.980
H -0.671 -3.441 1.334
H -1.498 -1.932 1.751
H -1.520 -2.544 0.074
H 1.706 3.161 0.300
N 0.817 -0.245 -3.061
C 1.222 1.004 0.344
C 0.854 2.462 0.331
C 0.022 0.069 0.319
C -0.752 0.152 -1.004
H 1.893 0.810 -0.498
H -1.564 -0.573 -1.013
O -0.279 2.878 0.368
H -1.194 1.144 -1.098
H -0.666 0.354 1.115
S 0.632 -1.598 0.675
H 1.818 0.832 1.245
C 0.107 -0.089 -2.162
SMILES: CS[C@H](CC#N)CC=O

20
C6H9F3OS
C -0.985 0.452 0.568
C -0.301 0.391 -2.450
H -0.324 -1.592 0.693
H -0.681 1.398 0.123
H 0.664 0.873 -2.305
C -0.069 -0.691 0.131
H -2.815 -0.803 0.508
F 1.387 -1.191 2.552
C 1.417 -0.398 0.329
C 1.832 -0.201 1.765
S -0.396 -1.189 -1.589
O -3.112 0.961 -0.406
F 3.164 -0.174 1.875
C -2.416 0.177 0.191
H -0.411 0.155 -3.506
H -0.937 0.566 1.654
H -1.109 1.055 -2.152
H 2.001 -1.233 -0.054
F 1.375 0.947 2.285
H 1.715 0.498 -0.214
SMILES: CS[C@H](CC=O)CC(F)(F)F